# Proton affinities of CC(C)(C)COC(=O)C(N)Cc1ccccc1, computed (isolated molecules, 298.15 K, ±0.03 eV)

ion formed: atom, proton affinity (eV)
- CC(C)(C)COC(=O)C([NH3+])Cc1ccccc1: N, 9.831
- CC(C)(C)COC(=[OH+])C(N)Cc1ccccc1: O, 9.362